**Deprotonation enthalpies (calculated, isolated molecules, 298.15 K, from a machine-learned potential, ±0.5 kcal/mol)**

O=[N+]([O-])c1cccc(NCCO)c1:

ion formed	atom	deprotonation enthalpy (kcal/mol)
O=[N+]([O-])c1cccc([N-]CCO)c1	N	343.6
O=[N+]([O-])c1cccc(NCC[O-])c1	O	354.9

O=[N+]([O-])c1cccc(NCF)c1:

ion formed	atom	deprotonation enthalpy (kcal/mol)
O=[N+]([O-])c1cccc([N-]CF)c1	N	345.3

O=[N+]([O-])c1cccc(NCS)c1:

ion formed	atom	deprotonation enthalpy (kcal/mol)
O=[N+]([O-])c1cccc(NC[S-])c1	S	337.2
O=[N+]([O-])c1cccc([N-]CS)c1	N	345.0